Calculated conformers of C=CC[C@H](c1cc(SC)nnc1/C=N/c1ccon1)[C@H]1CCNC1 (isolated molecules, atoms numbered as in the SMILES, hydrogens last, from a machine-learned potential, ±0.004 eV):

conformer: shape | energy above the lowest (eV)
1: C1-C2-C3-C4 118°; C2-C3-C4-C5 -59°; C3-C4-C5-C6 -61°; C6-C7-S8-C9 178°; N11-C12-C13-N14 -160° | 0.000
2: C1-C2-C3-C4 -116°; C2-C3-C4-C5 -63°; C3-C4-C5-C6 -29°; C6-C7-S8-C9 179°; N11-C12-C13-N14 -171° | 0.002
3: C1-C2-C3-C4 -132°; C2-C3-C4-C5 -164°; C3-C4-C5-C6 -57°; C6-C7-S8-C9 -180°; N11-C12-C13-N14 -168° | 0.049
4: C1-C2-C3-C4 -112°; C2-C3-C4-C5 -59°; C3-C4-C5-C6 101°; C6-C7-S8-C9 178°; N11-C12-C13-N14 -153° | 0.050
5: C1-C2-C3-C4 128°; C2-C3-C4-C5 47°; C3-C4-C5-C6 -103°; C6-C7-S8-C9 180°; N11-C12-C13-N14 -176° | 0.167